## Calculated deprotonation enthalpies (isolated molecules, 298.15 K, ±0.02 eV)

### CC#CCC(=O)OC(=O)CP(C)C

ion formed,atom,deprotonation enthalpy (eV)
CC#C[CH-]C(=O)OC(=O)CP(C)C,C,14.701
CC#CCC(=O)OC(=O)[CH-]P(C)C,C,14.779

### COC(C)C=O

ion formed,atom,deprotonation enthalpy (eV)
CO[C-](C)C=O,C,15.795

### NCC1C=C1c1ccc(Cl)cc1

ion formed,atom,deprotonation enthalpy (eV)
[NH-]CC1C=C1c1ccc(Cl)cc1,N,16.832

### CS(=O)(=O)c1cc(-c2ccccc2)no1

ion formed,atom,deprotonation enthalpy (eV)
[CH2-]S(=O)(=O)c1cc(-c2ccccc2)no1,C,15.274